## Reaction energies (calculated, gas phase, 298.15 K, machine-learned potential, ±0.04 eV)

reaction	type	reaction enthalpy (eV)	Gibbs energy of reaction (eV)
CN(CC(N)=O)C(=O)CCc1ccccc1 + water, O → CN(CC(=O)O)C(=O)CCc1ccccc1 + ammonia, N	hydrolysis of the C(=O)-N bond	0.070	0.102